Effects of one substituent, computed (gas phase, 298.15 K, ±1.9 kJ/mol)

**Bond dissociation enthalpy**

| substituent | molecule | product | bond dissociation enthalpy (kJ/mol) |
| --- | --- | --- | --- |
| dimethylamino | CN(C)c1cccnc1CN | CN(C)c1[c]ccnc1CN + [H] | 466 |
| H | NCc1ccccn1 | NCc1c[c]ccn1 + [H] | 467 |
| carboxymethyl | NCc1ncccc1CC(=O)O | NCc1ncc[c]c1CC(=O)O + [H] | 473 |
| chloro | NCc1ncccc1Cl | NCc1ncc[c]c1Cl + [H] | 476 |
| carboxy | NCc1ncccc1C(=O)O | NCc1ncc[c]c1C(=O)O + [H] | 479 |

| substituent | molecule | product | bond dissociation enthalpy (kJ/mol) |
| --- | --- | --- | --- |
| carboxy | O=C(O)CCCCCS | O=C(O)CC[CH]CCS + [H] | 409 |
| isopropyl | CC(C)CCCCCS | CC(C)CC[CH]CCS + [H] | 413 |
| acetyl | CC(=O)CCCCCS | CC(=O)CC[CH]CCS + [H] | 414 |
| amino | NCCCCCS | NCC[CH]CCS + [H] | 414 |
| ethyl | CCCCCCCS | CCCC[CH]CCS + [H] | 415 |

**Deprotonation enthalpy**

| substituent | molecule | product | deprotonation enthalpy (kJ/mol) |
| --- | --- | --- | --- |
| formyl | [C-]#[N+]CC=O | [C-]#[N+][CH-]C=O | 1422 |
| cyano | [C-]#[N+]CC#N | [C-]#[N+][CH-]C#N | 1440 |
| acetyl | [C-]#[N+]CC(C)=O | [C-]#[N+][CH-]C(C)=O | 1440 |
| methylsulfonyl | [C-]#[N+]CS(C)(=O)=O | [C-]#[N+][CH-]S(C)(=O)=O | 1441 |
| carbamoyl | [C-]#[N+]CC(N)=O | [C-]#[N+][CH-]C(N)=O | 1468 |